## Calculated vibrations (isolated molecules, harmonic)

### C[C@H]1OC[C@H](Oc2nsc(C(N)=O)c2C#Cc2cnsc2)S1, C13H11N3O3S3

Vibrational wavenumbers, cm⁻¹: 13, 16, 29, 30, 45, 61, 68, 86, 98, 124, 148, 172, 194, 242, 251, 253, 258, 300, 322, 342, 370, 375, 408, 434, 440, 457, 504, 512, 524, 545, 584, 591, 597, 624, 636, 655, 683, 717, 719, 736, 777, 798, 799, 815, 862, 872, 876, 913, 919, 941, 986, 1017, 1038, 1056, 1074, 1104, 1116, 1124, 1150, 1155, 1234, 1240, 1259, 1267, 1293, 1346, 1358, 1373, 1382, 1396, 1404, 1413, 1457, 1489, 1491, 1494, 1504, 1556, 1602, 1634, 1746, 2277, 3033, 3043, 3098, 3119, 3126, 3133, 3135, 3211, 3248, 3579, 3725
Zero-point energy: 144.7 kcal/mol
Entropy at 298.15 K (vibrations below 60 cm^-1 counted as 60): 641.1 J/(mol K)
Rotational constants (GHz): 0.216, 0.150, 0.092

### CC(=O)NCC(=O)N(C)CC1CCC1, C10H18N2O2

Vibrational wavenumbers, cm⁻¹: 19, 38, 47, 52, 68, 79, 106, 121, 131, 160, 209, 222, 266, 273, 335, 378, 439, 452, 510, 553, 582, 611, 643, 650, 656, 767, 795, 815, 890, 914, 940, 966, 978, 993, 1003, 1015, 1017, 1063, 1079, 1116, 1134, 1146, 1169, 1200, 1206, 1226, 1258, 1261, 1264, 1265, 1269, 1283, 1294, 1327, 1363, 1370, 1406, 1416, 1459, 1481, 1482, 1486, 1489, 1491, 1493, 1500, 1514, 1520, 1539, 1550, 1711, 1736, 3030, 3035, 3035, 3043, 3056, 3059, 3064, 3068, 3070, 3106, 3115, 3120, 3127, 3136, 3144, 3149, 3152, 3612
Zero-point energy: 175.0 kcal/mol
Entropy at 298.15 K (vibrations below 60 cm^-1 counted as 60): 539.1 J/(mol K)
Rotational constants (GHz): 1.510, 0.279, 0.259

### Nc1cnnc(/C=N\c2cncnn2)c1, C8H7N7

Vibrational wavenumbers, cm⁻¹: 20, 27, 66, 121, 140, 212, 219, 292, 377, 385, 390, 415, 440, 460, 533, 542, 561, 571, 635, 645, 723, 759, 776, 808, 837, 901, 927, 930, 973, 987, 1007, 1028, 1033, 1075, 1082, 1144, 1167, 1185, 1209, 1261, 1278, 1349, 1390, 1414, 1428, 1447, 1493, 1542, 1592, 1603, 1635, 1672, 1722, 3150, 3172, 3182, 3212, 3216, 3592, 3706
Zero-point energy: 99.6 kcal/mol
Entropy at 298.15 K (vibrations below 60 cm^-1 counted as 60): 457.3 J/(mol K)
Rotational constants (GHz): 1.094, 0.430, 0.354

### C=C=CC[C@H]1CO1, C6H8O

Vibrational wavenumbers, cm⁻¹: 55, 74, 187, 217, 327, 370, 448, 546, 595, 792, 859, 865, 893, 909, 955, 1021, 1030, 1103, 1119, 1145, 1163, 1176, 1248, 1287, 1304, 1382, 1451, 1472, 1485, 1534, 2022, 3043, 3098, 3112, 3135, 3140, 3157, 3208, 3224
Zero-point energy: 77.4 kcal/mol
Entropy at 298.15 K (vibrations below 60 cm^-1 counted as 60): 358.3 J/(mol K)
Rotational constants (GHz): 11.122, 1.118, 1.092

### CS[C@]1([C@H](O)c2cnco2)CCCC[C@@H]1F, C11H16FNO2S

Vibrational wavenumbers, cm⁻¹: 34, 52, 67, 84, 114, 160, 179, 183, 209, 216, 231, 272, 288, 307, 334, 356, 414, 426, 468, 488, 495, 545, 607, 657, 663, 726, 736, 768, 809, 850, 860, 866, 874, 921, 936, 939, 970, 978, 984, 993, 1052, 1075, 1084, 1108, 1117, 1123, 1135, 1149, 1169, 1188, 1239, 1252, 1255, 1286, 1306, 1307, 1348, 1352, 1361, 1369, 1378, 1382, 1392, 1394, 1406, 1429, 1478, 1488, 1494, 1497, 1498, 1509, 1550, 1644, 3024, 3032, 3036, 3046, 3054, 3056, 3057, 3088, 3093, 3108, 3110, 3140, 3175, 3271, 3284, 3699
Zero-point energy: 166.0 kcal/mol
Entropy at 298.15 K (vibrations below 60 cm^-1 counted as 60): 519.0 J/(mol K)
Rotational constants (GHz): 0.696, 0.389, 0.347

### CS[C@]1([C@@H](O)c2cnco2)CCCC[C@H]1F, C11H16FNO2S

Vibrational wavenumbers, cm⁻¹: 52, 61, 96, 118, 130, 151, 170, 187, 210, 225, 234, 257, 283, 312, 325, 357, 397, 413, 478, 500, 506, 574, 605, 658, 695, 695, 736, 780, 810, 843, 850, 863, 891, 922, 930, 941, 966, 973, 986, 995, 1007, 1064, 1081, 1092, 1111, 1118, 1137, 1147, 1174, 1192, 1219, 1239, 1256, 1274, 1297, 1313, 1332, 1355, 1359, 1370, 1376, 1388, 1398, 1404, 1416, 1429, 1474, 1480, 1487, 1490, 1495, 1506, 1550, 1634, 3040, 3044, 3045, 3046, 3053, 3079, 3086, 3092, 3099, 3104, 3120, 3140, 3159, 3281, 3288, 3716
Zero-point energy: 166.2 kcal/mol
Entropy at 298.15 K (vibrations below 60 cm^-1 counted as 60): 512.2 J/(mol K)
Rotational constants (GHz): 0.836, 0.377, 0.354